## Reaction enthalpies from bond strengths, calculated (gas phase, 298.15 K, bond dissociation enthalpies in kcal/mol, ±0.6 kcal/mol)

CSc1ccc2cc(C=O)oc2c1 + hydrogen bromide (Br) → bromomethane (CBr) + O=Cc1cc2ccc(S)cc2o1; broken C-S in CSc1ccc2cc(C=O)oc2c1 67.2, Br-H in hydrogen bromide (Br) 87.2; formed C-Br in bromomethane (CBr) 70.2, S-H in O=Cc1cc2ccc(S)cc2o1 79.7; ΔH 154.4 - 149.9 = 4.5 kcal/mol

CSc1ccc2cc(CN)oc2c1 + hydrogen sulfide (S) → methanethiol (CS) + NCc1cc2ccc(S)cc2o1; broken C-S in CSc1ccc2cc(CN)oc2c1 64.8, S-H in hydrogen sulfide (S) 90.9; formed C-S in methanethiol (CS) 74.4, S-H in NCc1cc2ccc(S)cc2o1 78.4; ΔH 155.7 - 152.8 = 2.9 kcal/mol